## Vibrations of C=Cc1ccc(N(C)[C@@H]2CS[C@H](NO)SC2)cc1, C13H18N2OS2 (calculated, isolated molecules, harmonic)

Vibrational wavenumbers, cm⁻¹: 24, 40, 48, 61, 64, 102, 136, 153, 172, 200, 218, 225, 255, 269, 290, 301, 309, 327, 363, 386, 417, 430, 432, 468, 481, 506, 548, 564, 648, 663, 699, 716, 770, 772, 796, 812, 839, 839, 843, 862, 886, 918, 922, 964, 975, 985, 1017, 1028, 1031, 1044, 1048, 1100, 1113, 1136, 1142, 1146, 1157, 1192, 1206, 1213, 1237, 1261, 1265, 1285, 1293, 1311, 1324, 1331, 1348, 1362, 1367, 1395, 1443, 1459, 1461, 1465, 1482, 1488, 1507, 1520, 1551, 1610, 1656, 1681, 2969, 2970, 3041, 3063, 3067, 3102, 3128, 3133, 3150, 3150, 3159, 3172, 3179, 3196, 3200, 3246, 3491, 3826
Zero-point energy: 775 kJ/mol
Entropy at 298.15 K (vibrations below 60 cm^-1 counted as 60): 578.0 J/(mol K)
Rotational constants (GHz): 0.774, 0.155, 0.141